Computed electron affinities of radicals (isolated molecules, 298.15 K, machine-learned potential, ±2 kJ/mol):

radical: anion; electron affinity (kJ/mol)
[CH2]C(=O)C(C=C)SC=C: C=CSC(C=C)C([CH2-])=O; 220.7
C=CS[C](C=C)C(C)=O: C=CS[C-](C=C)C(C)=O; 228.9
O=C[CH]CC[N+](=O)[O-]: O=C[CH-]CC[N+](=O)[O-]; 231.2
CC[N]C(=O)NCCN: CC[N-]C(=O)NCCN; 239.0
CCNC(=O)[N]CCN: CCNC(=O)[N-]CCN; 247.4
C=CC=CC([NH])=O: C=CC=CC([NH-])=O; 288.4
[C]#CCC(C)CF: [C-]#CCC(C)CF; 297.7